Calculated heats of reaction (isolated molecules, 298.15 K, ±3 kJ/mol)

reaction                                                                                     type                                                                ΔH (kJ/mol)
NCC=CCC1CC1Cl + hydrogen chloride (Cl) -> NCC=CCC1CC1 + chlorine (ClCl)                      reverse of the chlorination of a saturated carbon                   119.9
CP(CCl)OB(O)C1CN1 + hydrogen chloride (Cl) -> CP(C)OB(O)C1CN1 + chlorine (ClCl)              reverse of the chlorination of a saturated carbon                   112.0
O=[N+]([O-])C1CC(Cl)CC1F + hydrogen chloride (Cl) -> O=[N+]([O-])C1CCCC1F + chlorine (ClCl)  reverse of the chlorination of a saturated carbon                   120.6
CC(=O)NCS(=O)CS + water (O) -> CC(=O)NCSCS + hydrogen peroxide (OO)                          reverse of the oxidation of the sulfur atom with hydrogen peroxide  222.7
CC(C)(O)C(C)(O)C#N -> C=C(C)C(C)(O)C#N + water (O)                                           reverse of the addition of water to the C=C bond                    68.7
CCCC=CCCN -> NCCC=CC1CC1 + hydrogen ([H][H])                                                 reverse of the opening of the three-membered ring with hydrogen     149.6
isobutane (CC(C)C) + CCSCC=O -> CC(C)(C)CSCC=O + methane (C)                                 reverse of the exchange of groups with methane                      -21.1
CCCCC1C=N1 -> C1=NC1C1CCC1 + hydrogen ([H][H])                                               reverse of the opening of the four-membered ring with hydrogen      141.5
CC(C)C1C=CN1 + hydrogen bromide (Br) -> CC(C)C1CC(Br)N1                                      reverse of the loss of hydrogen bromide                             -105.5
O=S(=O)(O)O + O=[N+]([O-])CO -> O=[N+]([O-])COS(=O)(=O)O + water (O)                         reverse of the hydrolysis of the sulfonate or sulfate               -2.4
C#CC(Cl)SCNC(C)=O + hydrogen chloride (Cl) -> C#CCSCNC(C)=O + chlorine (ClCl)                reverse of the chlorination of a saturated carbon                   98.0
NC1COCNC1(Cl)NO + hydrogen chloride (Cl) -> NC1COCNC1NO + chlorine (ClCl)                    reverse of the chlorination of a saturated carbon                   142.7